## Computed geometry (gas phase, Å, at the energy minimum)

29
C9H13ClF2O4
H -1.996 -0.088 -2.181
H -1.937 -2.319 0.899
H 2.205 1.100 0.994
H -1.223 1.651 2.098
F -3.958 -1.318 -0.263
C 2.749 0.395 -2.012
C -0.459 -1.101 -1.022
F -2.229 -0.770 2.139
H -0.131 -2.132 -1.146
Cl 0.764 -1.724 1.400
C -0.261 1.184 1.912
H 2.761 0.200 -3.081
O 0.210 0.565 -2.636
H 2.198 1.055 2.771
H -2.293 -1.813 -1.965
C -2.738 -0.670 -0.214
H -0.047 0.412 2.654
C -0.472 -0.784 0.485
O -0.286 0.579 0.607
C 0.515 -0.215 -1.774
H 2.669 2.547 1.922
H 2.522 1.444 -1.841
O 1.770 -0.432 -1.369
C -1.876 -1.230 0.895
C 2.014 1.683 1.895
C -1.920 -0.913 -1.481
H 3.696 0.125 -1.561
H -2.934 0.386 -0.036
O 0.685 2.180 1.910

Structure: COCO[C@]1(Cl)[C@H](C(=O)OC)C[C@@H](F)[C@@H]1F

28
C9H15FO3
C -0.280 1.042 0.423
H 2.272 1.304 1.413
H -0.695 -1.313 -1.023
H -1.039 -3.620 0.962
H 0.607 2.458 -0.886
C -0.803 -0.588 2.086
O -1.389 -1.703 1.501
C 1.414 0.512 -1.343
F -0.749 2.074 1.237
H -0.125 -3.082 2.389
H 2.263 0.918 -1.893
C 2.054 1.978 0.570
O 2.724 2.963 0.372
C -0.934 -0.381 -1.537
H 0.018 0.985 -2.903
H 0.363 -2.544 0.766
H -2.244 0.260 0.070
H 1.764 -0.366 -0.796
C -1.407 0.645 -0.511
H 0.644 -0.653 -2.984
H -1.601 0.113 2.315
H -0.266 -0.868 2.994
C -0.490 -2.793 1.400
C 0.291 0.117 -2.297
O 0.171 0.021 1.259
H -1.739 1.556 -1.012
C 0.924 1.567 -0.342
H -1.747 -0.599 -2.229

Structure: COCO[C@]1(F)CCCC[C@@H]1C=O

35
C9H19NO5S
C 2.467 -2.135 0.386
H 2.703 1.081 0.502
H -1.277 -0.920 -1.802
H 3.074 -2.767 -0.260
H 1.048 -1.128 -2.433
C -0.268 0.270 -0.255
S -0.109 1.611 -1.492
C -3.028 -0.850 2.258
O -1.314 1.604 -2.276
H 1.970 1.012 1.964
C 1.841 -1.024 -0.433
H -1.005 -1.711 -0.253
H 0.730 3.026 0.166
C 0.806 -1.540 -1.456
H -3.646 -0.058 2.688
H -3.137 1.276 0.883
H 0.673 -0.638 1.341
H -2.018 -0.769 2.661
C -2.598 0.470 0.379
O 2.924 -0.360 -1.061
H -3.448 -1.816 2.516
O -3.023 -0.768 0.843
H -1.033 3.259 -0.094
C 1.039 -0.055 0.492
C -0.069 3.108 -0.565
H 1.697 -2.745 0.858
H -2.779 0.494 -0.691
H 0.131 3.879 -1.306
O 1.155 1.472 -2.179
H 2.544 0.302 -1.655
O -1.231 0.721 0.671
H 0.829 -2.625 -1.541
H 3.110 -1.716 1.161
N 1.805 1.078 0.972
C -0.564 -1.039 -0.989

Structure: COCO[C@]1(S(C)(=O)=O)CC[C@@](C)(O)[C@H]1N

35
C9H19NO5S
N -1.630 -1.090 -1.045
O 1.211 -0.014 -0.295
H 1.647 3.496 -2.189
H -0.919 -1.805 -0.962
H -1.136 1.006 2.994
H 2.384 1.974 -1.605
H 2.433 -0.870 -1.628
H 0.151 -1.274 1.773
C 2.019 -2.783 -0.054
C 0.075 1.433 1.216
H -2.064 0.839 -0.499
H 1.785 3.193 -0.435
O -0.939 3.020 -1.138
C 0.030 0.760 -0.174
H 1.709 -3.801 0.154
C -0.928 -1.416 1.826
H -1.713 -0.825 -2.016
H -1.183 -2.321 1.275
H 0.744 -0.695 -2.201
C -1.360 0.053 -0.211
O -3.073 -0.405 1.424
H -3.331 -1.045 0.750
C 1.377 -0.941 -1.357
H -1.216 -1.557 2.867
C -1.681 -0.218 1.267
H -2.004 1.839 1.699
C 1.639 2.737 -1.410
O -0.093 1.338 -2.752
S 0.026 2.017 -1.487
H 0.220 2.509 1.152
C -1.247 1.086 1.914
H 0.929 1.005 1.738
O 1.076 -2.243 -0.967
H 3.017 -2.790 -0.499
H 2.043 -2.211 0.873

Structure: COCO[C@]1(S(C)(=O)=O)CC[C@@](C)(O)[C@@H]1N

20
C5H10O4S
C 0.716 -1.111 0.371
C -1.320 0.030 0.890
O -0.437 -0.267 -2.374
S 1.883 -2.154 1.269
H 0.973 -1.667 -2.412
H 2.477 -0.491 -0.825
H -1.870 -0.737 0.356
H -0.815 0.372 -1.752
O -0.069 -1.785 -0.600
H -1.831 0.333 1.803
H 0.263 2.127 1.068
O -0.076 -0.458 1.332
H 1.252 0.794 -0.640
H -0.667 3.059 -0.131
C -0.723 2.292 0.634
C 0.497 -1.005 -1.695
C 1.418 -0.275 -0.710
H -1.410 2.611 1.420
H 0.949 -2.784 1.990
O -1.210 1.114 0.007

Structure: COCO[C@]1(S)C[C@H](O)O1

33
C8H17N3O5
N 1.592 0.280 -2.269
C -0.573 -0.260 1.433
O -0.799 2.321 2.851
H -2.141 -1.387 -3.983
H -1.522 0.276 1.519
N 0.513 0.431 2.141
H 2.319 0.592 1.048
H 0.536 -1.102 -0.195
H -0.273 3.029 2.475
H -1.134 -2.411 -0.785
H 1.019 -1.597 2.443
C 1.528 1.265 -1.344
H 0.939 1.643 3.754
H 1.589 2.139 1.444
H -0.148 1.859 -0.197
H 0.950 -0.497 -2.290
O -1.267 -0.359 -0.887
C -1.141 -1.033 -3.725
C -0.145 -0.262 -0.031
H -1.205 -1.562 2.851
O -0.629 -1.768 -2.620
H -0.516 0.647 3.915
N -0.809 -1.606 1.916
C 0.592 1.056 -0.171
C -1.427 -1.622 -1.474
H 2.202 0.434 -3.052
H -1.181 0.034 -3.502
O 0.440 -2.275 2.053
O 2.213 2.272 -1.400
H -2.482 -1.703 -1.738
H -0.471 -1.207 -4.561
C 1.366 1.115 1.150
C 0.065 1.259 3.228

Structure: COCO[C@H]1[C@H](C(N)=O)CN(CO)[C@@H]1NO